Molecules relaxed and distorted: calculated positions (Å); atoms in the order of the SMILES, hydrogens last

C[S@@](=O)c1cccc(-c2cccs2)c1

Relaxed:
atom x y z
C1 -0.535 1.643 -3.525
S2 -0.789 -0.104 -3.182
O3 0.532 -0.754 -3.343
C4 -1.069 0.091 -1.422
C5 -2.287 0.572 -0.951
C6 -2.465 0.698 0.420
C7 -1.453 0.327 1.297
C8 -0.236 -0.172 0.821
C9 0.832 -0.581 1.735
C10 1.856 -1.465 1.497
C11 2.716 -1.633 2.612
C12 2.336 -0.873 3.681
S13 0.938 0.049 3.336
C14 -0.052 -0.283 -0.562
H15 -1.436 2.198 -3.268
H16 0.316 1.982 -2.938
H17 -0.326 1.728 -4.589
H18 -3.080 0.837 -1.639
H19 -3.402 1.069 0.810
H20 -1.618 0.403 2.364
H21 1.973 -1.991 0.561
H22 3.571 -2.290 2.623
H23 2.804 -0.802 4.649
H24 0.873 -0.651 -0.985

2.041 eV higher:
atom x y z
C1 -0.474 1.672 -3.530
S2 -0.793 -0.163 -3.219
O3 0.514 -0.803 -3.335
C4 -1.060 0.117 -1.379
C5 -2.332 0.572 -0.888
C6 -2.372 0.713 0.374
C7 -1.419 0.309 1.302
C8 -0.211 -0.122 0.809
C9 0.793 -0.575 1.760
C10 1.801 -1.395 1.509
C11 2.706 -1.600 2.685
C12 2.348 -0.816 3.742
S13 0.932 0.008 3.324
C14 -0.073 -0.312 -0.507
H15 -1.417 2.211 -3.289
H16 0.303 1.959 -2.937
H17 -0.240 1.727 -4.540
H18 -3.107 0.833 -1.659
H19 -3.370 1.108 0.782
H20 -1.616 0.385 2.369
H21 2.086 -2.019 0.506
H22 3.591 -2.301 2.638
H23 2.838 -0.803 4.588
H24 0.855 -0.658 -1.016

NC[C@@H](Cl)CCc1ccncc1

Relaxed:
atom x y z
N1 2.702 -2.185 -1.106
C2 1.249 -2.252 -1.139
C3 0.641 -0.871 -1.016
Cl4 1.120 0.101 -2.462
C5 -0.870 -0.916 -0.907
C6 -1.536 0.451 -0.731
C7 -1.068 1.158 0.508
C8 -1.522 0.780 1.770
C9 -1.036 1.433 2.894
N10 -0.138 2.422 2.849
C11 0.296 2.778 1.639
C12 -0.132 2.186 0.455
H13 3.043 -1.721 -1.938
H14 3.096 -3.115 -1.100
H15 0.917 -2.826 -0.271
H16 0.837 -2.733 -2.034
H17 1.089 -0.351 -0.172
H18 -1.278 -1.409 -1.791
H19 -1.108 -1.543 -0.043
H20 -2.616 0.303 -0.680
H21 -1.333 1.067 -1.606
H22 -2.255 -0.010 1.879
H23 -1.383 1.152 3.880
H24 1.022 3.580 1.613
H25 0.265 2.520 -0.494

2.363 eV higher:
atom x y z
N1 2.792 -2.210 -1.175
C2 1.247 -2.252 -1.128
C3 0.599 -0.903 -0.957
Cl4 1.211 0.088 -2.422
C5 -0.868 -0.966 -0.920
C6 -1.536 0.444 -0.721
C7 -1.035 1.151 0.487
C8 -1.558 0.785 1.724
C9 -1.034 1.411 2.950
N10 -0.166 2.393 2.911
C11 0.287 2.794 1.596
C12 -0.183 2.041 0.511
H13 3.078 -1.691 -1.920
H14 3.050 -3.189 -1.050
H15 0.895 -2.848 -0.204
H16 0.827 -2.744 -2.011
H17 1.070 -0.361 -0.195
H18 -1.253 -1.383 -1.806
H19 -1.136 -1.521 -0.028
H20 -2.608 0.280 -0.696
H21 -1.311 1.061 -1.570
H22 -2.261 -0.010 1.856
H23 -1.478 1.141 3.940
H24 0.987 3.538 1.621
H25 0.286 2.539 -0.505